Calculated tautomers (isolated molecules, 298.15 K, from a machine-learned potential, ±3 kJ/mol):

{"tautomer_a": "CC(=O)Nc1cccc2cc(O)[nH]c12", "tautomer_b": "C=C(O)Nc1cccc2c1N=C(O)C2", "delta_h_a_to_b_kj_per_mol": 98, "delta_g_a_to_b_kj_per_mol": 100}
{"tautomer_a": "CC(=O)Nc1cccc2cc(O)[nH]c12", "tautomer_b": "CC(=O)Nc1cccc2c1N=C(O)C2", "delta_h_a_to_b_kj_per_mol": -7, "delta_g_a_to_b_kj_per_mol": -7}
{"tautomer_a": "CC(=O)Nc1cccc2cc(O)[nH]c12", "tautomer_b": "C=C(O)Nc1cccc2cc(O)[nH]c12", "delta_h_a_to_b_kj_per_mol": 105, "delta_g_a_to_b_kj_per_mol": 107}
{"tautomer_a": "CC(=O)Nc1cccc2cc(O)[nH]c12", "tautomer_b": "CC(O)=Nc1cccc2c1N=C(O)C2", "delta_h_a_to_b_kj_per_mol": 40, "delta_g_a_to_b_kj_per_mol": 44}